Bonds broken and formed, calculated (gas phase, 298.15 K, bond dissociation enthalpies in kcal/mol, ±0.6 kcal/mol)

CSCNC(=O)OCc1ccccc1 + S -> CSCNC(=O)OCS + c1ccccc1: ΔH 5.8 kcal/mol
  broken: C-C in CSCNC(=O)OCc1ccccc1 102.7, S-H in S 90.9
  formed: C-S in CSCNC(=O)OCS 75.2, C-H in c1ccccc1 112.6